## Reaction thermochemistry (calculated, gas phase, 298.15 K, ±1.8 to 4 kJ/mol)

reaction: type | ΔH (kJ/mol)
NC1CCC1CC=NO + [H][H] = CCC(CN)CC=NO: opening of the four-membered ring with hydrogen | -128
CS(=O)(=O)c1ccc2cc(C#N)oc2c1 + ClCl = CS(=O)(=O)c1cc2oc(C#N)cc2cc1Cl + Cl: chlorination of the aromatic ring | -102
COC(=O)COC(=O)C(O)C#N + O = CO + N#CC(O)C(=O)OCC(=O)O: hydrolysis of the C(=O)-O bond | 23
OC1CCN=N1 = O=C1CCN=N1 + [H][H]: loss of hydrogen from the alcohol | 61